# Effects of one substituent (calculated, gas phase)

## Length of the C-C bond

substituent,molecule,length of the C-C bond (Å)
chloro,O=C(Cl)Cc1ccncc1,1.509
phenoxy,O=C(Cc1ccncc1)Oc1ccccc1,1.510
H,O=CCc1ccncc1,1.512
hydroxymethyl,O=C(CO)Cc1ccncc1,1.512
mercapto,O=C(S)Cc1ccncc1,1.518
4-methylphenyl,Cc1ccc(C(=O)Cc2ccncc2)cc1,1.520
trimethylsilyl,C[Si](C)(C)C(=O)Cc1ccncc1,1.528

substituent,molecule,length of the C-C bond (Å)
H,C=CCC=N,1.500
methoxy,C=CCC(=N)OC,1.510
amino,C=CCC(=N)N,1.515
benzyl,C=CCC(=N)Cc1ccccc1,1.518
4-methylphenyl,C=CCC(=N)c1ccc(C)cc1,1.520
trimethylsilyl,C=CCC(=N)[Si](C)(C)C,1.527

## Length of the N:N bond

substituent,molecule,length of the N:N bond (Å)
carboxy,O=C(O)c1cc(C2CC2)n[nH]1,1.334
methoxycarbonyl,COC(=O)c1cc(C2CC2)n[nH]1,1.335
methylsulfonyl,CS(=O)(=O)c1cc(C2CC2)n[nH]1,1.336
ethynyl,C#Cc1cc(C2CC2)n[nH]1,1.340
methylthio,CSc1cc(C2CC2)n[nH]1,1.341
mercapto,Sc1cc(C2CC2)n[nH]1,1.341
4-cyanophenyl,N#Cc1ccc(-c2cc(C3CC3)n[nH]2)cc1,1.345
H,c1cc(C2CC2)n[nH]1,1.346
vinyl,C=Cc1cc(C2CC2)n[nH]1,1.346
aminomethyl,NCc1cc(C2CC2)n[nH]1,1.347
allyl,C=CCc1cc(C2CC2)n[nH]1,1.348
benzyl,c1ccc(Cc2cc(C3CC3)n[nH]2)cc1,1.348
ethyl,CCc1cc(C2CC2)n[nH]1,1.349